**Isomers, calculated (gas phase, 298.15 K)**

**C11H9N5O4 (±4 kJ/mol)**

| isomer | ΔH relative to the lowest isomer listed (kJ/mol) |
| --- | --- |
| O=C(O[C@H]1CNc2c1cccc2[N+](=O)[O-])n1nccn1 | 30 |
| Cc1nc(OCC(=O)c2cccnc2)nc([N+](=O)[O-])n1 | 0 |

**C6H8F3NO (±0.9 kJ/mol)**

| isomer | ΔH relative to the lowest isomer listed (kJ/mol) |
| --- | --- |
| NC(=O)C/C=C\CC(F)(F)F | 5 |
| NC(=O)C/C=C/CC(F)(F)F | 0 |

**C8H12N2 (±0.8 kJ/mol)**

| isomer | ΔH relative to the lowest isomer listed (kJ/mol) |
| --- | --- |
| CN(C)/C=C(\C#N)C1CC1 | 0 |
| CN(C)/C=C(/C#N)C1CC1 | 7 |

**C14H12N2O2S2 (±1.3 kJ/mol)**

| isomer | ΔH relative to the lowest isomer listed (kJ/mol) |
| --- | --- |
| C#C[C@H]1S[C@@H](Oc2ccnc(C=O)c2C)SC[C@H]1C#N | 0 |
| C#C[C@H]1S[C@@H](Oc2ccnc(C=O)c2C)SC[C@@H]1C#N | 4 |
| C#C[C@H]1S[C@H](Oc2ccnc(C=O)c2C)SC[C@H]1C#N | 3 |
| C#C[C@H]1S[C@H](Oc2ccnc(C=O)c2C)SC[C@@H]1C#N | 1 |